**Enthalpies of isomers, computed (gas phase, 298.15 K)**

**C13H17NO (±0.7 kcal/mol)**

isomer: relative enthalpy (kcal/mol)
- O=C(CC1CCCCC1)c1ccccn1: 0.0
- O=C[C@H]1CCC[C@H](Cc2ccccc2)N1: 9.2
- CC(=O)NCCc1cccc(C2CC2)c1: 9.3
- CN(C)CC(=O)c1cccc(C2CC2)c1: 36.6
- C=CCC/C(=N\C)c1ccc(OC)cc1: 41.1
- C=C[C@H](N/C=C/C)c1ccc(OC)cc1: 44.7
- COC/C=C(\c1ccc(N)cc1)C1CC1: 47.2
- CN(/C=C/Cc1ccccc1)C[C@H]1CO1: 55.1

**C10H13F3NP (±0.7 kcal/mol)**

- CN(C)[P@H]Cc1ccc(C(F)(F)F)cc1: 0.0
- CN(C)C[P@H]c1ccc(C(F)(F)F)cc1: 11.8

**C5H9N3O (±0.19 kcal/mol)**

- NC/C=C/C=N/C(N)=O: 0.0
- NC/C=C\C=N\C(N)=O: 2.2
- NC/C=C/C=N\C(N)=O: 3.3
- NC/C=C\C=N/C(N)=O: 6.2

**C9H7N5O3S (±0.3 kcal/mol)**

- C/C(=N\C(=O)c1n[nH]nc1C(=O)O)c1ccns1: 0.0
- C/C(=N/C(=O)c1n[nH]nc1C(=O)O)c1ccns1: 0.0

**C12H16N4S (±0.3 kcal/mol)**

- C(#CN1CC[C@H]2CCNC[C@@H]2C1)c1csnn1: 0.0
- C(#CN1CC[C@H]2CCNC[C@H]2C1)c1csnn1: 0.9

**C9H17N (±0.5 kcal/mol)**

- C1CC[C@H]2CNC[C@H]2CC1: 0.0
- C=C[C@H]1CCC[C@@H](CN)C1: 4.9
- C=CCCC(=N)C(C)(C)C: 13.1
- CC(C)(C)CC=C=CCN: 30.9
- NC(CC1CC1)CC1CC1: 35.9

**C7H10O (±0.18 kcal/mol)**

- C#CC/C=C(\C)OC: 0.0
- C#CC/C=C(/C)OC: 1.8

**C16H22BrN5O2 (±1 kcal/mol)**

- O[C@H](Br)C[C@](O)(n1cncn1)[C@]1(NCc2ccccc2)CCNC1: 0.0
- CN(C)[C@H]1CC[C@H]2[C@@H]3CCO[C@]3(C(=O)Nc3cncnn3)C[C@]21Br: 8.0